Computed reaction energies (gas phase, 298.15 K, ±0.03 eV):

reaction	ΔH (eV)	Gibbs energy of reaction (eV)
Cc1ccc(CNC(=O)C(N)C=O)cc1 + chlorine, ClCl → Cc1ccc(CNC(=O)C(N)C=O)c(Cl)c1 + hydrogen chloride, Cl	-1.326	-1.289
Cc1ccc(CNC(=O)C(N)C=O)cc1 + water, O → Cc1ccc(CN)cc1 + NC(C=O)C(=O)O	0.426	0.329
Cc1ccc(CNC(=O)C(N)C=O)cc1 + nitric acid, O[N+](=O)[O-] → Cc1ccc(CNC(=O)C(N)C=O)c([N+](=O)[O-])c1 + water, O	-1.314	-1.228
Cc1ccc(CNC(=O)C(N)C=O)cc1 + nitric acid, O[N+](=O)[O-] → Cc1ccc(CNC(=O)C(N)C=O)cc1[N+](=O)[O-] + water, O	-1.254	-1.141
Cc1ccc(CNC(=O)C(N)C=O)cc1 + chlorine, ClCl → NC(C=O)C(=O)NCc1ccc(CCl)cc1 + hydrogen chloride, Cl	-1.176	-1.127
Cc1ccc(CNC(=O)C(N)C=O)cc1 + hydroxylamine, NO → Cc1ccc(CNC(=O)C(N)C=NO)cc1 + water, O	-0.484	-0.423
Cc1ccc(CNC(=O)C(N)C=O)cc1 + methylamine, CN → CN=CC(N)C(=O)NCc1ccc(C)cc1 + water, O	-0.242	-0.175
Cc1ccc(CNC(=O)C(N)C=O)cc1 + hydrogen, [H][H] → Cc1ccc(CNC(=O)C(N)CO)cc1	-0.811	-0.415
Cc1ccc(CNC(=O)C(N)S(C)=O)cc1 + chlorine, ClCl → CS(=O)C(N)C(=O)NCc1ccc(CCl)cc1 + hydrogen chloride, Cl	-1.009	-0.990
Cc1ccc(CNC(=O)C(N)S(C)=O)cc1 + chlorine, ClCl → Cc1ccc(CNC(=O)C(N)(Cl)S(C)=O)cc1 + hydrogen chloride, Cl	-1.261	-1.226
Cc1ccc(CNC(=O)C(N)S(C)=O)cc1 + water, O → CS(=O)C(N)C(=O)O + Cc1ccc(CN)cc1	0.482	0.362
Cc1ccc(CNC(=O)C(N)S(C)=O)cc1 + chlorine, ClCl → Cc1ccc(CNC(=O)C(N)S(C)=O)cc1Cl + hydrogen chloride, Cl	-1.236	-1.194
Cc1ccc(CNC(=O)C(N)S(C)=O)cc1 + chlorine, ClCl → Cc1ccc(CNC(=O)C(N)S(C)=O)c(Cl)c1 + hydrogen chloride, Cl	-1.202	-1.184
Cc1ccc(CNC(=O)C(N)S(C)=O)cc1 + nitric acid, O[N+](=O)[O-] → Cc1ccc(CNC(=O)C(N)S(C)=O)cc1[N+](=O)[O-] + water, O	-1.236	-1.132
Cc1ccc(CNC(=O)C(N)S(C)=O)cc1 + methane, C → CNC(=O)C(N)S(C)=O + Cc1ccc(C)cc1	0.241	0.057
Cc1ccc(CNC(=O)C(N)S(C)=O)cc1 + nitric acid, O[N+](=O)[O-] → Cc1ccc(CNC(=O)C(N)S(C)=O)c([N+](=O)[O-])c1 + water, O	-1.150	-1.092
N#CC(N)C(=O)NCBr + methane, C → CC(=O)NCBr + N#CCN	0.072	-0.068
N#CC(N)C(=O)NCBr + methane, C → CC(N)C#N + O=CNCBr	0.275	0.167
N#CC(N)C(=O)NCBr + chlorine, ClCl → N#CC(N)C(=O)NC(Cl)Br + hydrogen chloride, Cl	-1.075	-1.046
N#CC(N)C(=O)NCBr + chlorine, ClCl → N#CC(N)(Cl)C(=O)NCBr + hydrogen chloride, Cl	-1.202	-1.162
N#CC(N)C(=O)NCBr + hydrogen chloride, Cl → N#CC(N)C(=O)NCCl + hydrogen bromide, Br	0.091	0.084
N#CC(N)C(=O)NCBr + water, O → NC(=O)C(N)C(=O)NCBr	-1.222	-0.697
N#CC(N)C(=O)NCBr + ammonia, N → N#CC(N)C(=O)NCN + hydrogen bromide, Br	0.037	0.062
N#CC(N)C(=O)NCBr + water, O → N#CC(N)C(=O)O + NCBr	0.189	0.116
N#CC(N)C(=O)NCC1CC1 + hydrogen, [H][H] → CC(C)CNC(=O)C(N)C#N	-1.649	-1.312
N#CC(N)C(=O)NCC1CC1 + hydrogen, [H][H] → CCCCNC(=O)C(N)C#N	-1.559	-1.235
N#CC(N)C(=O)NCC1CC1 + chlorine, ClCl → N#CC(N)(Cl)C(=O)NCC1CC1 + hydrogen chloride, Cl	-1.254	-1.216
N#CC(N)C(=O)NCC1CC1 + methane, C → CC(=O)NCC1CC1 + N#CCN	0.125	-0.017
N#CC(N)C(=O)NCC1CC1 + chlorine, ClCl → N#CC(N)C(=O)NC(Cl)C1CC1 + hydrogen chloride, Cl	-1.335	-1.311
N#CC(N)C(=O)NCC1CC1 + water, O → NC(=O)C(N)C(=O)NCC1CC1	-1.202	-0.674
N#CC(N)C(=O)NCC1CC1 + methane, C → methylcyclopropane, CC1CC1 + CNC(=O)C(N)C#N	0.223	0.094
N#CC(N)C(=O)NCC1CC1 + water, O → N#CC(N)C(=O)O + aminomethylcyclopropane, NCC1CC1	0.446	0.363
N#CC(N)C(=O)NCC1CCC1 + hydrogen, [H][H] → CCCCCNC(=O)C(N)C#N	-1.461	-1.127
N#CC(N)C(=O)NCC1CCC1 + water, O → NC(=O)C(N)C(=O)NCC1CCC1	-1.199	-0.672
N#CC(N)C(=O)NCC1CCC1 + hydrogen, [H][H] → CCC(C)CNC(=O)C(N)C#N	-1.518	-1.193
N#CC(N)C(=O)NCC1CCC1 + water, O → N#CC(N)C(=O)O + aminomethylcyclobutane, NCC1CCC1	0.454	0.371
N#CC(N)C(=O)NCC1CCC1 + chlorine, ClCl → N#CC(N)C(=O)NCC1CCC1Cl + hydrogen chloride, Cl	-1.402	-1.361
N#CC(N)C(=O)NCC1CCC1 + methane, C → methylcyclobutane, CC1CCC1 + CNC(=O)C(N)C#N	0.217	0.089
N#CC(N)C(=O)NCC1CCC1 + chlorine, ClCl → N#CC(N)C(=O)NCC1CC(Cl)C1 + hydrogen chloride, Cl	-1.401	-1.354
N#CC(N)C(=O)NCC1CCC1 + methane, C → CC(=O)NCC1CCC1 + N#CCN	0.125	-0.024
N#CC(N)C(=O)NCCN + water, O → N#CC(N)C(=O)O + NCCN	0.464	0.396
N#CC(N)C(=O)NCCN + methane, C → CC(N)C#N + NCCNC=O	0.237	0.138
N#CC(N)C(=O)NCCN + water, O → NCCNC(=O)C(N)C(N)=O	-1.182	-0.661
N#CC(N)C(=O)NCCN + chlorine, ClCl → N#CC(N)C(=O)NC(Cl)CN + hydrogen chloride, Cl	-1.397	-1.358
N#CC(N)C(=O)NCCN + methane, C → CCNC(=O)C(N)C#N + methylamine, CN	0.256	0.158
N#CC(N)C(=O)NCCN + chlorine, ClCl → N#CC(N)(Cl)C(=O)NCCN + hydrogen chloride, Cl	-1.197	-1.161
N#CC(N)C(=O)NCCO + chlorine, ClCl → N#CC(N)C(=O)NC(Cl)CO + hydrogen chloride, Cl	-1.357	-1.344
N#CC(N)C(=O)NCCO + chlorine, ClCl → N#CC(N)C(=O)NCC(O)Cl + hydrogen chloride, Cl	-1.415	-1.405
N#CC(N)C(=O)NCCO → C=CNC(=O)C(N)C#N + water, O	0.304	-0.194
N#CC(N)C(=O)NCCO → N#CC(N)C(=O)NCC=O + hydrogen, [H][H]	0.799	0.397
N#CC(N)C(=O)NCCO + methane, C → hydrogen cyanide, C#N + CC(N)C(=O)NCCO	0.101	0.088
N#CC(N)C(=O)NCCO + water, O → N#CC(N)C(=O)O + ethanolamine, NCCO	0.394	0.309
N#CC(N)C(=O)NCCO + water, O → NC(=O)C(N)C(=O)NCCO	-1.219	-0.690
N#CC(N)C(=O)NCCO + methane, C → CCNC(=O)C(N)C#N + methanol, CO	0.293	0.169
N#CC(N)C(=O)NCCc1ccccc1 + water, O → N#CC(N)C(=O)O + NCCc1ccccc1	0.457	0.349
N#CC(N)C(=O)NCCc1ccccc1 + chlorine, ClCl → N#CC(N)C(=O)NCCc1cccc(Cl)c1 + hydrogen chloride, Cl	-1.333	-1.281
N#CC(N)C(=O)NCCc1ccccc1 + methane, C → CC(=O)NCCc1ccccc1 + N#CCN	0.113	-0.041
N#CC(N)C(=O)NCCc1ccccc1 + nitric acid, O[N+](=O)[O-] → N#CC(N)C(=O)NCCc1ccc([N+](=O)[O-])cc1 + water, O	-1.345	-1.269
N#CC(N)C(=O)NCCc1ccccc1 + chlorine, ClCl → N#CC(N)(Cl)C(=O)NCCc1ccccc1 + hydrogen chloride, Cl	-1.273	-1.232
N#CC(N)C(=O)NCCc1ccccc1 + methane, C → ethylbenzene, CCc1ccccc1 + CNC(=O)C(N)C#N	0.257	0.086
N#CC(N)C(=O)NCCc1ccccc1 + nitric acid, O[N+](=O)[O-] → N#CC(N)C(=O)NCCc1cccc([N+](=O)[O-])c1 + water, O	-1.395	-1.295
N#CC(N)C(=O)NCCc1ccccc1 + chlorine, ClCl → N#CC(N)C(=O)NCC(Cl)c1ccccc1 + hydrogen chloride, Cl	-1.288	-1.254
N#CC(N)C(=O)NCF + methane, C → acetonitrile, CC#N + NCC(=O)NCF	-0.122	-0.186
N#CC(N)C(=O)NCF + methane, C → hydrogen cyanide, C#N + CC(N)C(=O)NCF	0.099	0.081
N#CC(N)C(=O)NCF + water, O → N#CC(N)C(=O)O + NCF	0.160	0.100
N#CC(N)C(=O)NCF + water, O → NC(=O)C(N)C(=O)NCF	-1.216	-0.693
N#CC(N)C(=O)NCF + chlorine, ClCl → N#CC(N)C(=O)NC(F)Cl + hydrogen chloride, Cl	-1.247	-1.222
N#CC(N)C(=O)NCF + chlorine, ClCl → N#CC(N)(Cl)C(=O)NCF + hydrogen chloride, Cl	-1.201	-1.169
N#CC(N)C(=O)NCc1ccccc1 + chlorine, ClCl → N#CC(N)C(=O)NC(Cl)c1ccccc1 + hydrogen chloride, Cl	-1.262	-1.242
N#CC(N)C(=O)NCc1ccccc1 + water, O → NC(=O)C(N)C(=O)NCc1ccccc1	-1.197	-0.669
N#CC(N)C(=O)NCc1ccccc1 + chlorine, ClCl → N#CC(N)(Cl)C(=O)NCc1ccccc1 + hydrogen chloride, Cl	-1.217	-1.193
N#CC(N)C(=O)NCc1ccccc1 + methane, C → hydrogen cyanide, C#N + CC(N)C(=O)NCc1ccccc1	0.143	0.129
N#CC(N)C(=O)NCc1ccccc1 + nitric acid, O[N+](=O)[O-] → N#CC(N)C(=O)NCc1cccc([N+](=O)[O-])c1 + water, O	-1.286	-1.218
N#CC(N)C(=O)NCc1ccccc1 + nitric acid, O[N+](=O)[O-] → N#CC(N)C(=O)NCc1ccc([N+](=O)[O-])cc1 + water, O	-1.307	-1.235
N#CC(N)C(=O)NCc1ccccc1 + water, O → N#CC(N)C(=O)O + aminomethylbenzene, NCc1ccccc1	0.446	0.335
N#CC(N)C(=O)NCc1ccccc1 + chlorine, ClCl → N#CC(N)C(=O)NCc1ccccc1Cl + hydrogen chloride, Cl	-1.285	-1.252
N#CCC(N)C(=O)NCOC(F)(F)F + water, O → NC(=O)CC(N)C(=O)NCOC(F)(F)F	-0.936	-0.399
N#CCC(N)C(=O)NCOC(F)(F)F + methane, C → acetonitrile, CC#N + CC(N)C(=O)NCOC(F)(F)F	0.066	-0.002
N#CCC(N)C(=O)NCOC(F)(F)F + methane, C → CC(=O)NCOC(F)(F)F + N#CCCN	0.293	0.133
N#CCC(N)C(=O)NCOC(F)(F)F + chlorine, ClCl → N#CCC(N)(Cl)C(=O)NCOC(F)(F)F + hydrogen chloride, Cl	-1.172	-1.128
N#CCC(N)C(=O)NCOC(F)(F)F + chlorine, ClCl → N#CC(Cl)C(N)C(=O)NCOC(F)(F)F + hydrogen chloride, Cl	-0.953	-0.920
N#CCC(N)C(=O)NCOC(F)(F)F + water, O → N#CCC(N)C(=O)O + NCOC(F)(F)F	0.198	0.104
N#CCCNC(=O)C(N)Cl + water, O → N#CCCN + NC(Cl)C(=O)O	0.364	0.293
N#CCCNC(=O)C(N)Cl + water, O → NC(=O)CCNC(=O)C(N)Cl	-0.761	-0.258
N#CCCNC(=O)C(N)Cl + methane, C → CC(N)Cl + N#CCCNC=O	0.214	0.110
N#CCCNC(=O)C(N)Cl + chlorine, ClCl → N#CCCNC(=O)C(N)(Cl)Cl + hydrogen chloride, Cl	-1.141	-1.100
N#CCCNC(=O)C(N)Cl + water, O → N#CCCNC(=O)C(N)O + hydrogen chloride, Cl	-0.059	-0.018
N#CCCNC(=O)C(N)Cl + methane, C → CC(=O)NCCC#N + NCCl	0.105	-0.033
N#CCCNC(=O)C(N)Cl + chlorine, ClCl → N#CCC(Cl)NC(=O)C(N)Cl + hydrogen chloride, Cl	-1.214	-1.188